Enthalpies of isomers of C5H11NO3S, computed (isolated molecules, 298.15 K, ±0.5 kcal/mol)

isomer: relative enthalpy (kcal/mol)
- CCS(=O)(=O)NCC(C)=O: 0.0
- CS(=O)(=O)N1CC[C@H](O)C1: 5.9
- CS(=O)(=O)[C@H](C=O)CCN: 11.3
- CS(=O)(=O)[C@H]1C[N@]1CCO: 38.2